Proton affinities, calculated (isolated molecules, 298.15 K, from a machine-learned potential, ±2 kJ/mol)

C=CCC(=O)OO:

ion formed	atom	proton affinity (kJ/mol)
C=CCC(=[OH+])OO	O	795

CCC(CCN)CCN:

ion formed	atom	proton affinity (kJ/mol)
CCC(CCN)CC[NH3+]	N	1000

N#CC#CCF:

ion formed	atom	proton affinity (kJ/mol)
[NH+]#CC#CCF	N	757

COC(=O)CC(O)S:

ion formed	atom	proton affinity (kJ/mol)
COC(=[OH+])CC(O)S	O	857
C[OH+]C(=O)CC(O)S	O	788

CC1CCN(CN)CC1:

ion formed	atom	proton affinity (kJ/mol)
CC1CC[NH+](CN)CC1	N	987
CC1CCN(C[NH3+])CC1	N	932

NCC(N)C(=O)NCF:

ion formed	atom	proton affinity (kJ/mol)
NC(C[NH3+])C(=O)NCF	N	947
NCC(N)C(=[OH+])NCF	O	938
NCC([NH3+])C(=O)NCF	N	936

C#CCC1CCC(S)C1:

ion formed	atom	proton affinity (kJ/mol)
C#CCC1CCC([SH2+])C1	S	842